**Calculated enthalpies of isomers (gas phase, 298.15 K)**

**C11H11NO4 (±3 kJ/mol)**

isomer: enthalpy above the lowest of these (kJ/mol)
- CC(=O)Oc1cc(C(C)=O)nc(C(C)=O)c1: 0.0
- COC(=O)c1cccc(C2CC2)c1[N+](=O)[O-]: 366.7

**C14H19N3O2 (±1.2 kJ/mol)**

- NC(=O)[C@H]1CCCc2cncc(O[C@H]3CCNC3)c21: 0.8
- NC(=O)[C@H]1CCCc2cncc(O[C@@H]3CCNC3)c21: 0.0

**C8H7F3N4O2 (±3 kJ/mol)**

- CC(=O)[C@H](N)C#Cn1nncc1OC(F)(F)F: 422.4
- C=Cc1nc(OC(F)(F)F)nc(C(N)=O)c1N: 2.0
- N#CCc1oc(C(N)=O)nc1CNC(F)(F)F: 49.2
- Cn1c(OC(F)(F)F)nc2cc(N)c(O)nc21: 0.0
- OCc1cn([C@H](c2ncon2)C(F)(F)F)cn1: 214.9